Computed proton affinities (isolated molecules, 298.15 K, from a machine-learned potential, ±0.4 kcal/mol)

NN=CC1CCC1

| ion formed | atom | proton affinity (kcal/mol) |
| --- | --- | --- |
| N[NH+]=CC1CCC1 | N | 217.1 |
| [NH3+]N=CC1CCC1 | N | 210.3 |

NN=CCC(=O)O

| ion formed | atom | proton affinity (kcal/mol) |
| --- | --- | --- |
| N[NH+]=CCC(=O)O | N | 217.1 |
| [NH3+]N=CCC(=O)O | N | 211.6 |